Deprotonation enthalpies of CCCC(C)CC(=O)O (calculated, isolated molecules, 298.15 K, ±0.5 kcal/mol)

ion formed: atom, deprotonation enthalpy (kcal/mol)
CCCC(C)CC(=O)[O-]: O, 344.4
CCCC(C)[CH-]C(=O)O: C, 366.6